## Reaction enthalpies from bond strengths, computed (gas phase, 298.15 K, bond dissociation enthalpies in kJ/mol, ±2 kJ/mol)

CC(=O)NC(F)Cl + hydrogen bromide (Br) → CC(=O)NC(Cl)Br + hydrogen fluoride (F): ΔH -1.4 kJ/mol
  broken: C-F in CC(=O)NC(F)Cl 460.1, Br-H in hydrogen bromide (Br) 364.7
  formed: C-Br in CC(=O)NC(Cl)Br 255.9, F-H in hydrogen fluoride (F) 570.3

C#CCCC(Cl)CF + chlorine (ClCl) → FCC(Cl)CCl + chloromethylacetylene (C#CCCl): ΔH -68.4 kJ/mol
  broken: C-C in C#CCCC(Cl)CF 332.8, Cl-Cl in chlorine (ClCl) 242.0
  formed: C-Cl in FCC(Cl)CCl 351.9, C-Cl in chloromethylacetylene (C#CCCl) 291.3

COCC(=O)C=C(O)S + ammonia (N) → NCC(=O)C=C(O)S + methanol (CO): ΔH 3.2 kJ/mol
  broken: C-O in COCC(=O)C=C(O)S 326.6, N-H in ammonia (N) 448.6
  formed: C-N in NCC(=O)C=C(O)S 333.9, O-H in methanol (CO) 438.1